**Bond dissociation enthalpies of ClCC1CCN1 (computed, isolated molecules, 298.15 K, ±1.8 kJ/mol)**

| bond | radicals formed | bond dissociation enthalpy (kJ/mol) |
| --- | --- | --- |
| C-H | ClCC1[CH]CN1 + hydrogen atom ([H]) | 426.1 |
| C-H | Cl[CH]C1CCN1 + hydrogen atom ([H]) | 408.4 |
| N-H | ClCC1CC[N]1 + hydrogen atom ([H]) | 398.4 |
| C-H | ClCC1C[CH]N1 + hydrogen atom ([H]) | 394.4 |
| C-H | ClC[C]1CCN1 + hydrogen atom ([H]) | 377.8 |
| C-C | [CH2]Cl + [CH]1CCN1 | 363.2 |
| C-Cl | chlorine atom ([Cl]) + [CH2]C1CCN1 | 355.0 |